**Geometry (computed, gas phase, Å, at the energy minimum)**

39
C10H15BF5N3O4Si
F -0.2181 -2.5667 3.1446
C 0.0572 -1.2465 3.0158
C 1.1520 -3.4024 -2.1921
O -1.6794 3.8783 3.0772
H -1.9180 1.3162 3.3001
N 0.3132 1.2753 0.7854
H 1.4581 -0.4111 0.2519
H 2.1667 0.4232 -2.8496
H 3.1520 -0.9332 -3.3918
F -2.2627 5.8050 3.8221
C 0.3343 -1.7250 -4.6092
H 1.4940 -3.3781 -1.1580
B -0.9062 -0.8698 -0.7869
H 0.2361 -3.9930 -2.2458
C -1.2353 1.6532 2.5364
H -0.5759 -2.3144 -4.7259
Si 0.8799 -1.6813 -2.8338
O -2.1446 -0.3209 -0.5993
C -0.5311 0.7957 1.7196
H 2.8396 -0.7127 -1.6719
F -1.8387 5.6516 1.7251
C -0.6679 -0.7038 1.7969
H -0.4018 -2.4620 0.6364
H 1.9090 -3.9148 -2.7884
O -0.3885 -0.9731 -2.0241
H -1.7260 -0.9356 1.9372
C -1.0001 2.9943 2.2993
H -2.5398 -0.0582 -1.4344
C 2.3987 -0.6263 -2.6638
H 1.1038 -2.1677 -5.2434
F -0.4057 -0.6355 4.1450
H 1.1359 -1.1218 2.9745
F -0.2348 5.5813 3.1584
N 0.4801 2.5653 0.6240
C -0.1684 -1.3995 0.5240
C -1.4853 5.2299 2.9247
O 1.2563 -1.3387 0.4268
N -0.1716 3.4418 1.3725
H 0.1332 -0.7189 -4.9796

Structure: C[Si](C)(C)OB(O)[C@@H](O)[C@H](c1cc(OC(F)(F)F)nnn1)C(F)F